# Calculated reaction energies (gas phase, 298.15 K, machine-learned potential, ±0.8 kcal/mol)

reaction	type	heat of reaction (kcal/mol)
CC(=O)c1ccnc(O)c1 + O[N+](=O)[O-] (nitric acid) ⇌ CC(=O)c1ccnc(O)c1[N+](=O)[O-] + O (water)	nitration of the aromatic ring with nitric acid	-21.5
CC(=O)c1ccnc(O)c1 + ClCl (chlorine) ⇌ O=C(CCl)c1ccnc(O)c1 + Cl (hydrogen chloride)	chlorination of a saturated carbon	-23.5
CC(=O)c1ccnc(O)c1 + ClCl (chlorine) ⇌ CC(=O)c1cc(O)ncc1Cl + Cl (hydrogen chloride)	chlorination of the aromatic ring	-24.0
CC(=O)c1ccnc(O)c1 + O[N+](=O)[O-] (nitric acid) ⇌ CC(=O)c1cc(O)ncc1[N+](=O)[O-] + O (water)	nitration of the aromatic ring with nitric acid	-23.7
CC(=O)OCNC(=O)C(N)Cc1ccccc1 + O (water) ⇌ CC(=O)O (acetic acid) + NC(Cc1ccccc1)C(=O)NCO	hydrolysis of the C(=O)-O bond	2.2
CC(=O)OCNC(=O)C(N)Cc1ccccc1 + ClCl (chlorine) ⇌ CC(=O)OCNC(=O)C(N)Cc1cccc(Cl)c1 + Cl (hydrogen chloride)	chlorination of the aromatic ring	-29.4
CC(=O)OCNC(=O)C(N)Cc1ccccc1 + O[N+](=O)[O-] (nitric acid) ⇌ CC(=O)OCNC(=O)C(N)Cc1ccc([N+](=O)[O-])cc1 + O (water)	nitration of the aromatic ring with nitric acid	-31.6
CC(=O)OCNC(=O)C(N)Cc1ccccc1 + ClCl (chlorine) ⇌ CC(=O)OCNC(=O)C(N)Cc1ccc(Cl)cc1 + Cl (hydrogen chloride)	chlorination of the aromatic ring	-29.2